**Reaction enthalpies from bond strengths (computed, isolated molecules, 298.15 K, bond dissociation enthalpies in kJ/mol, ±2 kJ/mol)**

C=CC=COCC(F)F + hydrogen bromide (Br) → FC(F)Br + C=CC=COC
Broken: C-C in C=CC=COCC(F)F 383.7, Br-H in hydrogen bromide (Br) 364.7
Formed: C-Br in FC(F)Br 292.7, C-H in C=CC=COC 411.6
ΔH = 748.4 - 704.3 = 44.1 kJ/mol